# Reaction thermochemistry (calculated, gas phase, 298.15 K, machine-learned potential, ±2 kJ/mol)

reaction,type,ΔH (kJ/mol)
CC(C)C1CCC(O)C1 + ClCl (chlorine) = CC(C)C1CC(O)C(Cl)C1 + Cl (hydrogen chloride),chlorination of a saturated carbon,-134
CC(C)C1CCC(O)C1 + C (methane) = CC1CCC(O)C1 + CCC (propane),exchange of groups with methane,18
CC(C)C1CCC(O)C1 = CC(C)C1CCC(=O)C1 + [H][H] (hydrogen),loss of hydrogen from the alcohol,48
CC(C)C1CCC(O)C1 + ClCl (chlorine) = CC(C)C1CCC(O)C1Cl + Cl (hydrogen chloride),chlorination of a saturated carbon,-136
CC(C)C1CCC(O)C1 + C (methane) = CC (ethane) + CCC1CCC(O)C1,exchange of groups with methane,18
CC(C)C1CCC(O)C1 = CC(C)C1C=CCC1 + O (water),loss of water,37
CC(C)C1CCC(O)C1 = CC(C)C1CC=CC1 + O (water),loss of water,36
CC1CCC(Br)C1 + N (ammonia) = CC1CCC(N)C1 + Br (hydrogen bromide),exchange of bromine for amino,24
CC1CCC(Br)C1 + Cl (hydrogen chloride) = CC1CCC(Cl)C1 + Br (hydrogen bromide),exchange of bromine for chlorine,8
CC1CCC(Br)C1 = CC1C=CCC1 + Br (hydrogen bromide),loss of hydrogen bromide,68
CC1CCC(Br)C1 + ClCl (chlorine) = CC1CC(Cl)C(Br)C1 + Cl (hydrogen chloride),chlorination of a saturated carbon,-130
CC1CCC(Br)C1 + ClCl (chlorine) = CC1CCC(Cl)(Br)C1 + Cl (hydrogen chloride),chlorination of a saturated carbon,-119
CC1CCC(Br)C1 = CC1CC=CC1 + Br (hydrogen bromide),loss of hydrogen bromide,68
CC1CCC(C(C)C)C1 + C (methane) = CC (ethane) + CCC1CCC(C)C1,exchange of groups with methane,18
CC1CCC(C(C)C)C1 + ClCl (chlorine) = CC(C)C1CCC(C)(Cl)C1 + Cl (hydrogen chloride),chlorination of a saturated carbon,-144
CC1CCC(C(C)C)C1 + ClCl (chlorine) = CC(C)C1CC(C)C(Cl)C1 + Cl (hydrogen chloride),chlorination of a saturated carbon,-135
CC1CCC(C2CC2)C1 + [H][H] (hydrogen) = CC1CCC(C(C)C)C1,opening of the three-membered ring with hydrogen,-157
CC1CCC(C2CC2)C1 + ClCl (chlorine) = CC1(Cl)CCC(C2CC2)C1 + Cl (hydrogen chloride),chlorination of a saturated carbon,-144
CC1CCC(C2CC2)C1 + [H][H] (hydrogen) = CCCC1CCC(C)C1,opening of the three-membered ring with hydrogen,-151
CC1CCC(C2CC2)C1 + ClCl (chlorine) = CC1CC(Cl)C(C2CC2)C1 + Cl (hydrogen chloride),chlorination of a saturated carbon,-134